**Conformers of C=C[C@@H](CC(=O)O)S/C=C\[C@@H]1CO1, calculated (gas phase, atoms numbered as in the SMILES, hydrogens last, machine-learned potential, ±0.4 kJ/mol)**

conformer  shape                                                                                       energy above the lowest (kJ/mol)
1          C1-C2-C3-C4 -10°; C2-C3-C4-C5 -167°; C3-C4-C5-O6 29°; C4-C5-O7-H20 -178°; C2-C3-S8-C9 -61°  0.00
2          C1-C2-C3-C4 -10°; C2-C3-C4-C5 -67°; C3-C4-C5-O6 -37°; C4-C5-O7-H20 178°; C2-C3-S8-C9 -64°   1.20
3          C1-C2-C3-C4 125°; C2-C3-C4-C5 -60°; C3-C4-C5-O6 123°; C4-C5-O7-H20 -180°; C2-C3-S8-C9 63°   6.16
4          C1-C2-C3-C4 127°; C2-C3-C4-C5 -168°; C3-C4-C5-O6 27°; C4-C5-O7-H20 -177°; C2-C3-S8-C9 71°   9.32